**Conformers, computed (gas phase, atoms numbered as in the SMILES, hydrogens last, ±0.1 kcal/mol)**

**O=C(O[C@H]1CC[C@H](Br)CCN1)c1cccc2c1CCCC2**

| conformer | shape | ΔE (kcal/mol) |
| --- | --- | --- |
| 1 | O1-C2-O3-C4 1°; C2-O3-C4-C5 79°; O1-C2-C12-C13 -155° | 0.00 |
| 2 | O1-C2-O3-C4 1°; C2-O3-C4-C5 78°; O1-C2-C12-C13 -157° | 1.27 |
| 3 | O1-C2-O3-C4 2°; C2-O3-C4-C5 -67°; O1-C2-C12-C13 -152° | 3.00 |
| 4 | O1-C2-O3-C4 1°; C2-O3-C4-C5 168°; O1-C2-C12-C13 -155° | 3.34 |

**O=C(O[C@H]1CC[C@@H](Br)CCN1)c1cccc2c1CCCC2**

| conformer | shape | ΔE (kcal/mol) |
| --- | --- | --- |
| 1 | O1-C2-O3-C4 -3°; C2-O3-C4-C5 170°; O1-C2-C12-C13 -30° | 0.00 |
| 2 | O1-C2-O3-C4 3°; C2-O3-C4-C5 79°; O1-C2-C12-C13 35° | 1.65 |
| 3 | O1-C2-O3-C4 0°; C2-O3-C4-C5 118°; O1-C2-C12-C13 -154° | 2.11 |
| 4 | O1-C2-O3-C4 2°; C2-O3-C4-C5 80°; O1-C2-C12-C13 -150° | 3.73 |
| 5 | O1-C2-O3-C4 -3°; C2-O3-C4-C5 85°; O1-C2-C12-C13 -25° | 4.67 |

**C/N=C(\CC#N)CCCl**

| conformer | shape | ΔE (kcal/mol) |
| --- | --- | --- |
| 1 | N2-C3-C4-C5 -81°; N2-C3-C7-C8 2°; C3-C7-C8-Cl9 -179° | 0.00 |
| 2 | N2-C3-C4-C5 -117°; N2-C3-C7-C8 -67°; C3-C7-C8-Cl9 -63° | 0.17 |
| 3 | N2-C3-C4-C5 60°; N2-C3-C7-C8 -93°; C3-C7-C8-Cl9 -67° | 0.85 |
| 4 | N2-C3-C4-C5 123°; N2-C3-C7-C8 -74°; C3-C7-C8-Cl9 179° | 1.63 |
| 5 | N2-C3-C4-C5 -84°; N2-C3-C7-C8 -97°; C3-C7-C8-Cl9 -177° | 1.85 |